Bonds broken and formed, calculated (isolated molecules, 298.15 K, bond dissociation enthalpies in kcal/mol, from a machine-learned potential, ±0.5 kcal/mol)

C#Cn1cnnn1 + water (O) -> hydroxyacetylene (C#CO) + c1nnn[nH]1; broken C-N in C#Cn1cnnn1 121.5, O-H in water (O) 118.6; formed C-O in hydroxyacetylene (C#CO) 122.4, N-H in c1nnn[nH]1 111.6; ΔH 240.1 - 234.0 = 6.1 kcal/mol

C#Cn1ncc(O)n1 + ammonia (N) -> aminoacetylene (C#CN) + Oc1cn[nH]n1; broken C-N in C#Cn1ncc(O)n1 111.1, N-H in ammonia (N) 107.2; formed C-N in aminoacetylene (C#CN) 120.8, N-H in Oc1cn[nH]n1 100.8; ΔH 218.3 - 221.6 = -3.3 kcal/mol